Computed forces (±0.009 eV/Å), one bond to hydrogen stretched or pressed. Atoms in the order of the SMILES, hydrogens last

molecule                      bond     relaxed length (Å)  length (Å)  force on H, away from its neighbour (eV/Å)  energy above the relaxed shape (eV)
C=CCC(=O)N(C)CC#CC            C8–H21   1.091               0.959       6.336                                       0.364
O=C[C@H](CCl)[C@@H]1CO1       C4–H11   1.088               1.304       -3.963                                      0.529
C#CC[C@H]1N[C@H]1C(C)=O       C8–H17   1.090               1.417       -4.499                                      0.996
COC/C=C/[C@H]1C[C@H]1C(=O)OC  C5–H19   1.084               1.302       -4.141                                      0.550
C#C/C(C)=C\COC                C8–H17   1.093               1.420       -4.285                                      0.956
O=P(O)(O)O[P@](=O)(O)OCB(O)O  O13–H20  0.972               1.167       -4.193                                      0.533
O=C(O)/C=C/C=N/c1cccs1        O3–H13   0.966               1.159       -5.108                                      0.615
CC(=O)C/N=C/C=C\c1ccc(Cl)cc1  C14–H26  1.079               1.295       -4.233                                      0.558